# Isomers of C6H11NO3, calculated (gas phase, 298.15 K, machine-learned potential, ±1.9 kJ/mol)

{"isomer": "CO[C@H]1CN(C=O)CCO1", "delta_h_relative_to_the_lowest_isomer_listed_kj_per_mol": 135.4}
{"isomer": "O=CN1CCO[C@H](CO)C1", "delta_h_relative_to_the_lowest_isomer_listed_kj_per_mol": 117.1}
{"isomer": "O=[N+]([O-])COCC1CCC1", "delta_h_relative_to_the_lowest_isomer_listed_kj_per_mol": 457.7}
{"isomer": "O=C[C@H]1CN(CO)CCO1", "delta_h_relative_to_the_lowest_isomer_listed_kj_per_mol": 193.0}
{"isomer": "O=C(O)C1CCN(O)CC1", "delta_h_relative_to_the_lowest_isomer_listed_kj_per_mol": 159.3}
{"isomer": "CC(=O)CCOCC(N)=O", "delta_h_relative_to_the_lowest_isomer_listed_kj_per_mol": 59.9}
{"isomer": "O=C(O)[C@H]1CCC[C@@H](O)N1", "delta_h_relative_to_the_lowest_isomer_listed_kj_per_mol": 18.4}
{"isomer": "O=C(O)N1CCC(O)CC1", "delta_h_relative_to_the_lowest_isomer_listed_kj_per_mol": 0.0}